## Heats of reaction, computed (gas phase, 298.15 K, machine-learned potential, ±3 kJ/mol)

reaction: type | heat of reaction (kJ/mol) | Gibbs energy of reaction (kJ/mol) | log10 K
- NCc1nc(CO)cs1 = NCc1nc(C=O)cs1 + [H][H]: loss of hydrogen from the alcohol | 67 | 32 | -5.6
- NCc1nc(CO)cs1 + C = CO + Cc1csc(CN)n1: exchange of groups with methane | 20 | 11 | -2.0
- NCc1nc(CO)cs1 + ClCl = NCc1nc(CO)c(Cl)s1 + Cl: chlorination of the aromatic ring | -107 | -104 | 18.2
- NCc1nc(CO)cs1 + C = CN + Cc1nc(CO)cs1: exchange of groups with methane | 16 | 6 | -1.1
- NCc1nc(CO)cs1 + ClCl = NCc1nc(C(O)Cl)cs1 + Cl: chlorination of a saturated carbon | -138 | -134 | 23.5
- NCc1nc(CO)cs1 + ClCl = NC(Cl)c1nc(CO)cs1 + Cl: chlorination of a saturated carbon | -137 | -132 | 23.2
- NCc1nc(CO)cs1 + O[N+](=O)[O-] = NCc1nc(CO)c([N+](=O)[O-])s1 + O: nitration of the aromatic ring with nitric acid | -102 | -94 | 16.5
- NCc1nc(Cc2ccccc2)cs1 + C = CN + Cc1nc(Cc2ccccc2)cs1: exchange of groups with methane | 14 | 4 | -0.6
- NCc1nc(Cc2ccccc2)cs1 + ClCl = NCc1nc(Cc2ccccc2Cl)cs1 + Cl: chlorination of the aromatic ring | -127 | -123 | 21.5
- NCc1nc(Cc2ccccc2)cs1 + O[N+](=O)[O-] = NCc1nc(Cc2ccccc2)c([N+](=O)[O-])s1 + O: nitration of the aromatic ring with nitric acid | -105 | -98 | 17.2
- NCc1nc(Cc2ccccc2)cs1 + C = Cc1ccccc1 + Cc1csc(CN)n1: exchange of groups with methane | 10 | -5 | 0.8
- NCc1nc(Cc2ccccc2)cs1 + ClCl = NCc1nc(C(Cl)c2ccccc2)cs1 + Cl: chlorination of a saturated carbon | -115 | -112 | 19.6
- NCc1nc(Cc2ccccc2)cs1 + ClCl = NC(Cl)c1nc(Cc2ccccc2)cs1 + Cl: chlorination of a saturated carbon | -137 | -133 | 23.2
- NCc1nc(Cc2ccccc2)cs1 + ClCl = NCc1nc(Cc2ccccc2)c(Cl)s1 + Cl: chlorination of the aromatic ring | -106 | -104 | 18.2
- NCc1nc(Cc2ccccc2)cs1 + O[N+](=O)[O-] = NCc1nc(Cc2ccccc2[N+](=O)[O-])cs1 + O: nitration of the aromatic ring with nitric acid | -123 | -114 | 19.9
- NCc1nc(Cl)cs1 + ClCl = NCc1nc(Cl)c(Cl)s1 + Cl: chlorination of the aromatic ring | -100 | -98 | 17.2
- NCc1nc(Cl)cs1 + C = CN + Cc1nc(Cl)cs1: exchange of groups with methane | 16 | 7 | -1.3
- NCc1nc(Cl)cs1 + ClCl = NC(Cl)c1nc(Cl)cs1 + Cl: chlorination of a saturated carbon | -136 | -131 | 23.0
- NCc1nc(Cl)cs1 + O[N+](=O)[O-] = NCc1nc(Cl)c([N+](=O)[O-])s1 + O: nitration of the aromatic ring with nitric acid | -88 | -82 | 14.3